Conformers of CCO[C@@H]1C[C@@H](C(=O)O)C[C@H]1/N=C/c1ccccn1, computed (isolated molecules, atoms numbered as in the SMILES, hydrogens last, ±0.4 kJ/mol):

conformer  shape                                                                                             relative energy (kJ/mol)
1          C1-C2-O3-C4 179°; C2-O3-C4-C5 -165°; C5-C6-C7-O8 127°; C6-C7-O9-H29 -179°; C10-C11-N12-C13 -124°  0.00
2          C1-C2-O3-C4 -180°; C2-O3-C4-C5 -164°; C5-C6-C7-O8 120°; C6-C7-O9-H29 180°; C10-C11-N12-C13 -122°  0.06
3          C1-C2-O3-C4 178°; C2-O3-C4-C5 -83°; C5-C6-C7-O8 126°; C6-C7-O9-H29 -179°; C10-C11-N12-C13 -122°   0.09
4          C1-C2-O3-C4 -178°; C2-O3-C4-C5 -80°; C5-C6-C7-O8 120°; C6-C7-O9-H29 180°; C10-C11-N12-C13 -117°   0.16
5          C1-C2-O3-C4 -175°; C2-O3-C4-C5 -75°; C5-C6-C7-O8 94°; C6-C7-O9-H29 177°; C10-C11-N12-C13 -135°    2.26